Electron affinities of radicals (computed, isolated molecules, 298.15 K, ±0.5 kcal/mol)

radical: anion; electron affinity (kcal/mol)
CC#CCC([O])=CP(C)C: CC#CCC([O-])=CP(C)C; 49.2